Bond dissociation enthalpies, computed (gas phase, 298.15 K, some bonds left out, ±0.5 kcal/mol)

CC(C)C=C=CCN(C)C:

bond	radicals formed	bond dissociation enthalpy (kcal/mol)
C-H	[CH2]C(C)C=C=CCN(C)C + [H] (hydrogen atom)	102.3
C-H	[CH2]N(C)CC=C=CC(C)C + [H] (hydrogen atom)	92.6
C-H	CC(C)C=C=[C]CN(C)C + [H] (hydrogen atom)	89.8
C-H	CC(C)[C]=C=CCN(C)C + [H] (hydrogen atom)	88.3
C-H	C[C](C)C=C=CCN(C)C + [H] (hydrogen atom)	84.1
C-H	CC(C)C=C=C[CH]N(C)C + [H] (hydrogen atom)	82.0
C-N	C[N]CC=C=CC(C)C + [CH3] (methyl radical)	79.5
C-C	C[CH]C (isopropyl radical) + [CH]=C=CCN(C)C	78.1
C-C	[CH]=C=CC(C)C + [CH2]N(C)C	71.7
C-N	[CH2]C=C=CC(C)C + C[N]C	67.0

CC(C)C=C=CCc1ccc(C#N)cc1:

bond	radicals formed	bond dissociation enthalpy (kcal/mol)
C-C	CC(C)C=C=CCc1cc[c]cc1 + [C]#N	134.5
C-H	CC(C)C=C=CCc1c[c]c(C#N)cc1 + [H] (hydrogen atom)	114.3
C-H	CC(C)C=C=CCc1[c]cc(C#N)cc1 + [H] (hydrogen atom)	113.5
C-H	[CH2]C(C)C=C=CCc1ccc(C#N)cc1 + [H] (hydrogen atom)	102.5
C-C	[CH2]C=C=CC(C)C + N#Cc1cc[c]cc1	92.2
C-H	CC(C)C=C=[C]Cc1ccc(C#N)cc1 + [H] (hydrogen atom)	90.3
C-H	CC(C)[C]=C=CCc1ccc(C#N)cc1 + [H] (hydrogen atom)	88.6
C-H	C[C](C)C=C=CCc1ccc(C#N)cc1 + [H] (hydrogen atom)	84.4
C-H	CC(C)C=C=C[CH]c1ccc(C#N)cc1 + [H] (hydrogen atom)	80.7
C-C	C[CH]C (isopropyl radical) + [CH]=C=CCc1ccc(C#N)cc1	79.8
C-C	[CH]=C=CC(C)C + [CH2]c1ccc(C#N)cc1	68.3

CC(C)C=C=CCc1ccc(N)cc1:

bond	radicals formed	bond dissociation enthalpy (kcal/mol)
C-H	CC(C)C=C=CCc1c[c]c(N)cc1 + [H] (hydrogen atom)	113.0
C-H	CC(C)C=C=CCc1[c]cc(N)cc1 + [H] (hydrogen atom)	112.6
C-N	CC(C)C=C=CCc1cc[c]cc1 + [NH2] (amino radical)	104.0
C-H	[CH2]C(C)C=C=CCc1ccc(N)cc1 + [H] (hydrogen atom)	102.3
C-C	[CH2]C=C=CC(C)C + Nc1cc[c]cc1	91.9
N-H	CC(C)C=C=CCc1ccc([NH])cc1 + [H] (hydrogen atom)	90.0
C-H	CC(C)C=C=[C]Cc1ccc(N)cc1 + [H] (hydrogen atom)	89.9
C-H	CC(C)[C]=C=CCc1ccc(N)cc1 + [H] (hydrogen atom)	88.7
C-H	C[C](C)C=C=CCc1ccc(N)cc1 + [H] (hydrogen atom)	84.7
C-H	CC(C)C=C=C[CH]c1ccc(N)cc1 + [H] (hydrogen atom)	79.8
C-C	C[CH]C (isopropyl radical) + [CH]=C=CCc1ccc(N)cc1	79.3
C-C	[CH3] (methyl radical) + C[CH]C=C=CCc1ccc(N)cc1	76.9
C-C	[CH]=C=CC(C)C + [CH2]c1ccc(N)cc1	67.7

CC(C)CC=C=CCCO:

bond	radicals formed	bond dissociation enthalpy (kcal/mol)
O-H	CC(C)CC=C=CCC[O] + [H] (hydrogen atom)	106.5
C-H	[CH2]C(C)CC=C=CCCO + [H] (hydrogen atom)	101.8
C-H	C[C](C)CC=C=CCCO + [H] (hydrogen atom)	97.3
C-O	[CH2]CC=C=CCC(C)C + [OH] (hydroxyl radical)	96.0
C-H	CC(C)CC=C=CC[CH]O + [H] (hydrogen atom)	95.8
C-H	CC(C)CC=C=C[CH]CO + [H] (hydrogen atom)	89.0
C-C	[CH3] (methyl radical) + C[CH]CC=C=CCCO	88.8
C-H	CC(C)[CH]C=C=CCCO + [H] (hydrogen atom)	87.8
C-H	CC(C)CC=C=[C]CCO + [H] (hydrogen atom)	87.6
C-H	CC(C)C[C]=C=CCCO + [H] (hydrogen atom)	86.6
C-C	[CH]=C=CCC(C)C + [CH2]CO	80.7
C-C	[CH2]C(C)C + [CH]=C=CCCO	79.7
C-C	C[CH]C (isopropyl radical) + [CH2]C=C=CCCO	75.6
C-C	[CH2]C=C=CCC(C)C + [CH2]O	75.3